## Reaction enthalpies from bond strengths, calculated (gas phase, 298.15 K, bond dissociation enthalpies in kJ/mol, from a machine-learned potential, ±1.9 kJ/mol)

CC(CCl)CBr + BrBr -> ClCC(CBr)CBr + Br: ΔH -42 kJ/mol
  broken: C-H in CC(CCl)CBr 427, Br-Br in BrBr 192
  formed: C-Br in ClCC(CBr)CBr 296, H-Br in Br 365